Geometry (calculated, gas phase, Å, at the energy minimum):

C=C(N)CO/C=C\OC(C)=O, C7H11NO3:

22
C7H11NO3
O 2.102 3.238 0.809
C 1.370 2.586 1.502
H 2.040 1.444 -0.606
H -0.500 -3.035 -2.919
H -2.016 -0.417 -0.172
H -0.854 -2.881 0.427
H 1.320 -0.786 -1.356
C -1.345 -1.871 -1.391
H 1.125 2.287 3.590
H 1.165 3.992 3.075
H -0.275 2.981 2.789
C -0.360 -2.290 -0.341
H 0.443 -2.877 -0.790
O 0.177 -1.165 0.356
C 0.984 -0.384 -0.410
H -2.014 -2.078 -3.388
C -1.281 -2.344 -2.641
C 0.812 2.998 2.829
N -2.342 -1.033 -0.901
H -2.856 -0.536 -1.609
O 0.930 1.343 1.175
C 1.375 0.828 -0.026

Rotational constants (GHz): 2.697, 0.432, 0.419

C=C(N)CO/C=C/OC(F)(F)F, C6H8F3NO2:

20
C6H8F3NO2
F -0.015 0.540 3.166
C 2.129 0.845 -0.777
H 2.114 -1.756 -0.986
H -0.234 0.992 0.694
H 1.928 1.902 -0.693
C -0.052 0.572 -1.915
N 1.403 -1.329 -1.556
O -1.821 0.284 1.888
C -1.630 -0.270 -0.363
H 0.545 -1.856 -1.549
F -0.678 -1.446 2.703
O -1.183 -0.253 -1.638
C -1.119 0.378 0.681
H -0.231 1.586 -1.555
H 0.013 0.579 -3.001
C 1.226 0.031 -1.335
H 3.082 0.479 -0.422
C -1.100 -0.199 2.917
F -1.867 -0.194 3.990
H -2.512 -0.883 -0.248

Rotational constants (GHz): 1.660, 0.488, 0.443

C=C(N)CO/C=C/Oc1ccccc1, C11H13NO2:

27
C11H13NO2
C 1.402 -2.872 0.568
C -2.957 2.939 -0.558
C 2.251 -1.775 -0.016
C -2.903 1.749 0.149
H 2.025 -3.736 0.791
O -1.754 -0.150 0.894
H 0.321 0.888 -0.501
H -1.889 4.321 -1.815
N 3.118 -1.206 0.907
H -0.405 -1.210 -0.305
H 2.750 -1.181 1.844
H 3.517 -0.325 0.628
H 0.622 -3.165 -0.137
C -0.697 -1.014 0.715
H -3.874 3.511 -0.567
H -0.482 -1.304 2.786
H 2.886 -0.755 -1.758
O 0.835 -2.512 1.822
C 2.222 -1.488 -1.323
C -0.146 -1.569 1.795
H 0.200 2.995 -1.774
C -1.723 1.008 0.163
H -3.758 1.375 0.694
H 1.551 -2.018 -1.981
C -0.599 1.454 -0.524
C -0.672 2.649 -1.237
C -1.842 3.395 -1.260

Rotational constants (GHz): 1.375, 0.359, 0.305

C=C(N)CO/C=C/[SiH3], C5H11NOSi:

19
C5H11NOSi
H 0.060 1.422 -0.044
H 3.677 -0.043 -1.385
C 0.738 0.569 0.000
C -1.725 -0.511 0.848
C -1.019 -0.994 -0.184
C 2.325 2.143 -1.048
H 3.280 2.392 -1.489
O 0.161 -0.551 -0.669
H -1.348 0.339 1.403
H -4.447 -0.323 1.186
H 0.914 0.301 1.046
H -3.322 -1.779 2.698
N 2.901 -0.192 -0.761
C 2.030 0.893 -0.677
H -3.577 -2.420 0.392
H -1.358 -1.840 -0.768
H 2.429 -1.059 -0.963
Si -3.334 -1.285 1.306
H 1.614 2.939 -0.891

Rotational constants (GHz): 5.982, 0.575, 0.544

C=C(N)CO/C=C\[SiH3], C5H11NOSi:

19
C5H11NOSi
Si 2.458 1.521 0.943
H 0.884 -0.660 -1.292
N 0.182 -1.330 -1.569
H 0.505 -2.276 -1.454
H -1.126 0.359 1.598
O -0.312 1.056 -0.173
C -1.983 -2.011 -0.720
H 2.368 2.934 0.529
H 0.912 0.732 2.871
C 0.926 0.944 1.810
H -1.415 0.868 -1.837
C -1.070 -1.079 -1.019
H 3.614 1.368 1.848
H -1.790 -3.064 -0.867
H 2.697 0.703 -0.265
H -2.313 0.524 -0.340
H -2.952 -1.720 -0.347
C -1.367 0.383 -0.865
C -0.216 0.746 1.148

Rotational constants (GHz): 3.379, 0.856, 0.793

C=C(N)CO/C=C/c1ccc(C(F)(F)F)cc1, C12H12F3NO:

29
C12H12F3NO
C 1.091 -2.529 -4.240
C -0.352 -1.166 -2.723
H -0.584 1.251 0.513
C -2.525 2.245 2.279
H -2.530 0.098 3.771
H -0.008 2.833 1.994
H 2.910 -1.979 -2.316
O 0.860 1.139 2.815
C -0.528 -0.402 -1.578
C 1.764 -0.772 -0.966
H 2.606 -0.597 -0.311
N -1.675 0.620 3.857
H -0.867 0.021 3.928
C 0.998 0.460 1.652
C 0.270 0.590 0.535
H -3.552 1.929 2.398
F 1.442 -1.741 -5.269
H 1.807 -0.254 1.733
H 0.120 2.728 3.764
C -1.525 1.654 2.943
H -1.174 -1.318 -3.407
F -0.020 -3.175 -4.615
F 2.058 -3.444 -4.110
H -2.324 3.081 1.628
C 0.520 -0.202 -0.673
C 0.885 -1.744 -2.982
H -1.494 0.039 -1.372
C -0.117 2.176 2.857
C 1.945 -1.542 -2.104

Rotational constants (GHz): 1.348, 0.157, 0.149